Calculated acidities (isolated molecules, 298.15 K, machine-learned potential, ±0.02 eV)

CSc1cccc(S(=O)(=O)NCC(N)=O)c1

ion formed	atom	deprotonation enthalpy (eV)
CSc1cccc(S(=O)(=O)[N-]CC(N)=O)c1	N	14.324
CSc1cccc(S(=O)(=O)NCC([NH-])=O)c1	N	14.965
CSc1cccc(S(=O)(=O)N[CH-]C(N)=O)c1	C	15.269

SC1=CC1

ion formed	atom	deprotonation enthalpy (eV)
[S-]C1=CC1	S	14.667

CCOc1c(C(=O)C(=O)OP(C)C)n[nH]c1Cl

ion formed	atom	deprotonation enthalpy (eV)
CCOc1c(C(=O)C(=O)OP(C)C)n[n-]c1Cl	N	13.984

C#Cc1ncc(CO)cn1

ion formed	atom	deprotonation enthalpy (eV)
C#Cc1ncc(C[O-])cn1	O	15.507
[C-]#Cc1ncc(CO)cn1	C	15.813